## Electron affinities of radicals, calculated (isolated molecules, 298.15 K, ±2 kJ/mol)

radical: anion, electron affinity (kJ/mol)
- O=C1OC(C2CC2)C[C]1S: O=C1OC(C2CC2)C[C-]1S, 175
- O=C1OC(C2CC2)CC1[S]: O=C1OC(C2CC2)CC1[S-], 261
- [CH2]C(=O)Cc1ccc(N)s1: [CH2-]C(=O)Cc1ccc(N)s1, 194
- CC(=O)[CH]c1ccc(N)s1: CC(=O)[CH-]c1ccc(N)s1, 166
- CC(=O)Cc1ccc([NH])s1: CC(=O)Cc1ccc([NH-])s1, 168
- [N-]=[N+]=NC1CC([S])CO1: [N-]=[N+]=NC1CC([S-])CO1, 249
- Cc1cnncc1[N]O: Cc1cnncc1[N-]O, 212
- Cc1cnncc1N[O]: Cc1cnncc1N[O-], 178